Bonds broken and formed, computed (gas phase, 298.15 K, bond dissociation enthalpies in kJ/mol, ±2 kJ/mol)

CC(=O)OOC(=O)CCC(=O)O + ammonia, N → NC(=O)O + CCC(=O)OOC(C)=O: ΔH -22 kJ/mol
  broken: C-C in CC(=O)OOC(=O)CCC(=O)O 392, N-H in ammonia, N 449
  formed: C-N in NC(=O)O 435, C-H in CCC(=O)OOC(C)=O 428

CC1CC(C(F)(F)F)CCC1=O + water, O → methanol, CO + O=C1CCC(C(F)(F)F)CC1: ΔH 71 kJ/mol
  broken: C-C in CC1CC(C(F)(F)F)CCC1=O 342, O-H in water, O 496
  formed: C-O in methanol, CO 384, C-H in O=C1CCC(C(F)(F)F)CC1 383